## Computed bonds broken and formed (gas phase, 298.15 K, bond dissociation enthalpies in kcal/mol, from a machine-learned potential, ±0.7 kcal/mol)

CC(=O)Oc1ccc(-c2ccccc2)c(S)c1 + S -> Sc1ccccc1 + CC(=O)Oc1cccc(S)c1: ΔH 7.7 kcal/mol
  broken: C-C in CC(=O)Oc1ccc(-c2ccccc2)c(S)c1 118.0, S-H in S 90.9
  formed: C-S in Sc1ccccc1 87.6, C-H in CC(=O)Oc1cccc(S)c1 113.6